# Reaction energies, calculated (isolated molecules, 298.15 K, ±0.9 kcal/mol)

reaction: reaction enthalpy (kcal/mol)
- O=C(O)c1ccc(C(F)(F)F)nc1 + O[N+](=O)[O-] ⇌ O=C(O)c1cnc(C(F)(F)F)cc1[N+](=O)[O-] + O: -18.9